Computed torsional profiles of COC(=O)C1C=CCC=C1 (isolated molecules, the rest relaxed at each angle, atoms numbered as in the SMILES, hydrogens last, ±0.004 eV)

| C1-O2-C3-O4 angle (degrees) | energy (eV) |
| --- | --- |
| 0 | 0.000 |
| 60 | 0.361 |
| 120 | 0.524 |
| 180 | 0.395 |
| 240 | 0.524 |
| 300 | 0.361 |